Bond lengths and angles, computed (gas phase, atoms numbered as in the SMILES, hydrogens last)

C#CC1(C(=O)[C@H]2N[C@H]3COc4ncnnc4[C@H]32)CC1

bond: length (Å)
C1#C2: 1.206
C2-C3: 1.438
C3-C4: 1.490
C4=O5: 1.215
C4-C6: 1.506
C6-N7: 1.474
N7-C8: 1.483
C8-C9: 1.504
C9-O10: 1.435
O10-C11: 1.338
C11:N12: 1.313
N12:C13: 1.338
C13:N14: 1.326
N14:N15: 1.336
N15:C16: 1.324
C16-C17: 1.493
C3-C18: 1.529
C18-C19: 1.478
C19-C3: 1.526
C17-C6: 1.571
C17-C8: 1.546
C16:C11: 1.413

angle: value (degrees)
C1-C2-C3: 179.5
C2-C3-C4: 118.3
C2-C3-C18: 118.1
C2-C3-C19: 118.3
C4-C3-C18: 114.3
C4-C3-C19: 115.8
C18-C3-C19: 57.9
C3-C4-O5: 121.7
C3-C4-C6: 117.6
O5-C4-C6: 120.6
C4-C6-N7: 115.0
C4-C6-C17: 115.3
N7-C6-C17: 91.4
C6-N7-C8: 90.7

C#C[C@]1(C(=O)O)CCN(B(O)O)C1

bond: length (Å)
C1#C2: 1.205
C2-C3: 1.459
C3-C4: 1.530
C4=O5: 1.200
C4-O6: 1.347
C3-C7: 1.541
C7-C8: 1.525
C8-N9: 1.459
N9-B10: 1.410
B10-O11: 1.370
B10-O12: 1.378
N9-C13: 1.458
C13-C3: 1.533

angle: value (degrees)
C1-C2-C3: 179.1
C2-C3-C4: 108.7
C2-C3-C7: 113.2
C2-C3-C13: 113.2
C4-C3-C7: 110.3
C4-C3-C13: 109.9
C7-C3-C13: 101.4
C3-C4-O5: 125.5
C3-C4-O6: 111.5
O5-C4-O6: 123.0
C3-C7-C8: 102.4
C7-C8-N9: 104.1
C8-N9-B10: 125.1
C8-N9-C13: 111.5

C#C[C@]1(C(=O)O)CN[C@H](C#N)C[C@@H](N)[C@H]1CC(C)C

bond: length (Å)
C1#C2: 1.205
C2-C3: 1.469
C3-C4: 1.531
C4=O5: 1.200
C4-O6: 1.348
C3-C7: 1.550
C7-N8: 1.453
N8-C9: 1.452
C9-C10: 1.482
C10#N11: 1.157
C9-C12: 1.529
C12-C13: 1.537
C13-N14: 1.453
C13-C15: 1.543
C15-C16: 1.533
C16-C17: 1.529
C17-C18: 1.524
C17-C19: 1.525
C15-C3: 1.560

angle: value (degrees)
C1-C2-C3: 176.7
C2-C3-C4: 109.1
C2-C3-C7: 107.2
C2-C3-C15: 107.6
C4-C3-C7: 105.1
C4-C3-C15: 114.7
C7-C3-C15: 112.9
C3-C4-O5: 127.0
C3-C4-O6: 110.9
O5-C4-O6: 122.1
C3-C7-N8: 109.6
C7-N8-C9: 116.4
N8-C9-C10: 112.0
N8-C9-C12: 112.5